Geometry, calculated (gas phase, Å, at the energy minimum):

17
C5H6F3NO2
H 0.842 1.286 2.063
H 0.998 -1.122 -1.308
F -2.039 1.146 -1.860
H 1.881 1.212 -0.403
C -1.585 -0.033 -1.475
H -0.008 -0.237 2.350
C 1.384 -0.329 0.681
F -1.124 -0.680 -2.547
H 0.029 -1.885 -0.024
O -1.641 1.566 0.888
N -0.548 0.093 -0.527
F -2.623 -0.738 -1.009
O 2.342 0.533 0.099
C -0.737 0.808 0.663
H 1.954 -1.088 1.208
C 0.470 -0.949 -0.376
C 0.406 0.417 1.580
SMILES: O=C1C[C@H](O)CN1C(F)(F)F

14
C4H7NOS
H -1.565 -0.912 -0.056
C 0.422 -0.392 -0.765
S -0.054 -0.591 -2.493
H 1.397 -0.877 -0.698
O 0.541 1.722 2.111
H -0.258 1.670 -0.638
C 0.320 0.894 1.256
H 1.490 1.516 -0.461
N -0.196 -0.355 1.462
H -1.209 0.079 -2.402
C -0.522 -1.063 0.239
H -0.567 -0.598 2.363
H -0.337 -2.131 0.324
C 0.540 1.038 -0.244
SMILES: O=C1C[C@H](S)CN1

21
C7H11NOS
C -1.305 -0.077 -0.963
C -2.509 -0.287 -0.104
H -1.733 1.773 0.169
C -2.153 1.098 -0.563
N -0.026 -0.199 -0.347
H -2.758 1.561 -1.326
H 2.482 -1.682 -0.201
C 1.042 0.753 -0.591
H 3.092 0.634 0.151
H 2.132 -1.579 1.528
H 0.690 1.774 -0.461
O -0.225 -2.376 0.380
H -3.358 -0.777 -0.553
C 1.892 -1.161 0.556
C 2.087 0.351 0.455
H -2.322 -0.543 0.926
H 1.445 0.645 -1.605
S 1.834 1.198 2.043
C 0.426 -1.368 0.210
H -1.360 -0.410 -1.993
H 0.628 0.671 2.289
SMILES: O=C1C[C@H](S)CN1C1CC1

15
C4H7NOS2
O 0.382 -0.875 -2.476
H 0.965 1.409 -0.862
C -0.037 0.981 -0.936
H -0.598 1.555 -1.667
C -0.698 0.888 0.434
H 0.766 -0.346 1.471
C -0.203 -0.455 0.975
H -1.780 0.833 0.309
H 1.485 -2.943 -0.178
S -0.448 2.281 1.551
H 0.889 2.218 1.563
N -0.080 -1.248 -0.245
S 0.142 -2.916 -0.234
C 0.115 -0.467 -1.375
H -0.900 -0.915 1.670
SMILES: O=C1C[C@H](S)CN1S

15
C4H5BrN2O3
H -0.401 1.437 -1.487
H -0.161 -1.660 1.185
N 0.346 0.383 1.349
H 0.337 -1.266 -1.457
Br 0.897 0.554 3.091
N -1.546 -0.790 -0.745
H 1.489 -1.261 0.659
C -0.046 -0.577 -0.710
C 0.332 0.877 -0.918
O -1.914 -1.935 -0.532
C 0.455 -0.911 0.696
C 0.488 1.452 0.482
H 1.299 0.949 -1.415
O 0.700 2.595 0.788
O -2.276 0.154 -0.986
SMILES: O=C1C[C@H]([N+](=O)[O-])CN1Br

28
C11H12N2O3
C 1.693 -3.088 -1.097
C 1.410 -1.822 -1.603
H 1.832 -3.919 -1.773
O -1.126 0.788 2.473
H 1.795 1.298 -1.152
H 1.168 -0.110 1.307
H -1.480 -0.359 -0.417
H 1.330 -1.674 -2.673
H 2.001 -4.264 0.671
H -1.856 3.560 0.043
H -1.318 3.126 1.672
C -0.038 2.440 0.077
H -2.004 0.885 -1.562
H 0.732 0.570 -2.363
H -3.263 1.606 0.337
N -0.162 1.269 -0.610
H 1.662 -2.352 2.209
C 1.229 -0.742 -0.745
C 1.786 -3.281 0.276
C 1.595 -2.207 1.140
N -2.108 0.653 1.761
C -1.495 0.714 -0.610
C -2.201 1.489 0.513
O 0.973 3.098 0.189
C -1.406 2.774 0.650
C 1.320 -0.943 0.633
O -3.013 -0.145 1.945
C 0.942 0.634 -1.292
SMILES: O=C1C[C@H]([N+](=O)[O-])CN1Cc1ccccc1